## Tautomers (computed, gas phase, 298.15 K, machine-learned potential, ±0.5 kcal/mol)

tautomer A,tautomer B,ΔH (A to B) (kcal/mol),ΔG (A to B) (kcal/mol)
O=C(O)CN1CCN=N1,OC(O)=CN1CCN=N1,21.8,21.8
O=[N+]([O-])c1ccc(C2CN=NN2)cc1,O=[N+]([O-])c1ccc(C2CNN=N2)cc1,0.4,0.3